**Calculated torsional energies (gas phase, the rest relaxed at each angle, atoms numbered as in the SMILES, hydrogens last, ±0.4 kJ/mol)**

CC(=O)NC1=CCC1

| C2-N4-C5-C6 angle (degrees) | torsional energy (kJ/mol) |
| --- | --- |
| 0 | 0.0 |
| 15 | 1.3 |
| 30 | 5.1 |
| 45 | 10.9 |
| 60 | 17.2 |
| 75 | 21.9 |
| 90 | 22.8 |
| 105 | 18.6 |
| 120 | 13.8 |
| 135 | 9.5 |
| 150 | 5.9 |
| 165 | 3.5 |
| 180 | 2.6 |
| 195 | 3.5 |
| 210 | 5.9 |
| 225 | 9.5 |
| 240 | 13.8 |
| 255 | 18.6 |
| 270 | 22.8 |
| 285 | 21.9 |
| 300 | 17.2 |
| 315 | 10.9 |
| 330 | 5.1 |
| 345 | 1.3 |

CN(C)C1CC1

| C1-N2-C4-C5 angle (degrees) | torsional energy (kJ/mol) |
| --- | --- |
| 0 | 26.5 |
| 15 | 21.4 |
| 30 | 18.4 |
| 45 | 17.0 |
| 60 | 6.8 |
| 75 | 0.5 |
| 90 | 0.0 |
| 105 | 5.6 |
| 120 | 16.6 |
| 135 | 18.4 |
| 150 | 16.9 |
| 165 | 17.9 |
| 180 | 20.5 |
| 195 | 17.9 |
| 210 | 16.9 |
| 225 | 18.4 |
| 240 | 16.6 |
| 255 | 5.6 |
| 270 | 0.0 |
| 285 | 0.5 |
| 300 | 6.8 |
| 315 | 17.0 |
| 330 | 18.4 |
| 345 | 21.4 |

C[Si](C)(C)[C@@H]1CC[C@@H](Cl)C1

| C1-Si2-C5-C6 angle (degrees) | torsional energy (kJ/mol) |
| --- | --- |
| 0 | 11.2 |
| 15 | 9.9 |
| 30 | 5.6 |
| 45 | 1.5 |
| 60 | 0.0 |
| 75 | 2.0 |
| 90 | 5.7 |
| 105 | 9.4 |
| 120 | 11.2 |
| 135 | 10.0 |
| 150 | 5.5 |
| 165 | 1.3 |
| 180 | 0.0 |
| 195 | 1.9 |
| 210 | 5.6 |
| 225 | 9.4 |
| 240 | 11.2 |
| 255 | 9.8 |
| 270 | 5.4 |
| 285 | 1.4 |
| 300 | 0.0 |
| 315 | 1.9 |
| 330 | 5.7 |
| 345 | 9.4 |

C[N+](C)([O-])CCF

| N2-C5-C6-F7 angle (degrees) | torsional energy (kJ/mol) |
| --- | --- |
| 0 | 51.1 |
| 15 | 44.9 |
| 30 | 32.4 |
| 45 | 18.3 |
| 60 | 7.0 |
| 75 | 0.8 |
| 90 | 0.0 |
| 105 | 4.1 |
| 120 | 9.4 |
| 135 | 11.8 |
| 150 | 10.9 |
| 165 | 9.5 |
| 180 | 9.4 |
| 195 | 9.5 |
| 210 | 10.9 |
| 225 | 11.8 |
| 240 | 9.4 |
| 255 | 4.1 |
| 270 | 0.0 |
| 285 | 0.8 |
| 300 | 7.0 |
| 315 | 18.3 |
| 330 | 32.4 |
| 345 | 44.9 |